**Conformers (calculated, gas phase, atoms numbered as in the SMILES, hydrogens last, machine-learned potential, ±0.4 kJ/mol)**

**O=C(O)/C=C\C(=O)OCc1ccc(F)cc1**

| conformer | shape | relative energy (kJ/mol) |
| --- | --- | --- |
| 1 | O1-C2-O3-H17 -179°; O1-C2-C4-C5 178°; C4-C5-C6-O7 2°; C5-C6-O8-C9 178°; C6-O8-C9-C10 -82°; hydrogen bond O3-H···O7 1.64 Å | 0.00 |
| 2 | O1-C2-O3-H17 180°; O1-C2-C4-C5 -179°; C4-C5-C6-O7 -1°; C5-C6-O8-C9 -180°; C6-O8-C9-C10 -179°; hydrogen bond O3-H···O7 1.64 Å | 2.78 |

**OB(O)[C@H]1COCN1**

| conformer | shape | relative energy (kJ/mol) |
| --- | --- | --- |
| 1 | H9-O1-B2-O3 -180°; O1-B2-O3-H10 0°; O1-B2-C4-C5 -125°; hydrogen bond O1-H···N8 2.14 Å | 0.00 |
| 2 | H9-O1-B2-O3 178°; O1-B2-O3-H10 178°; O1-B2-C4-C5 -145° | 18.04 |
| 3 | H9-O1-B2-O3 1°; O1-B2-O3-H10 1°; O1-B2-C4-C5 -92° | 21.95 |
| 4 | H9-O1-B2-O3 4°; O1-B2-O3-H10 -3°; O1-B2-C4-C5 -37° | 31.53 |

**CS[C@H](N)CC(F)(F)F**

| conformer | shape | relative energy (kJ/mol) |
| --- | --- | --- |
| 1 | C1-S2-C3-N4 62°; S2-C3-N4-H14 58°; S2-C3-C5-C6 -163°; C3-C5-C6-F7 57° | 0.00 |
| 2 | C1-S2-C3-N4 -59°; S2-C3-N4-H14 -64°; S2-C3-C5-C6 -167°; C3-C5-C6-F7 178° | 1.01 |
| 3 | C1-S2-C3-N4 -161°; S2-C3-N4-H14 -177°; S2-C3-C5-C6 -166°; C3-C5-C6-F7 -60° | 4.54 |
| 4 | C1-S2-C3-N4 61°; S2-C3-N4-H14 50°; S2-C3-C5-C6 -172°; C3-C5-C6-F7 -76° | 4.98 |
| 5 | C1-S2-C3-N4 69°; S2-C3-N4-H14 50°; S2-C3-C5-C6 -57°; C3-C5-C6-F7 -164° | 5.96 |

**FC(F)(F)O/C=C\C1CC1**

| conformer | shape | relative energy (kJ/mol) |
| --- | --- | --- |
| 1 | F1-C2-O5-C6 60°; C2-O5-C6-C7 -173°; C6-C7-C8-C9 -37° | 0.00 |
| 2 | F1-C2-O5-C6 180°; C2-O5-C6-C7 169°; C6-C7-C8-C9 -76° | 1.51 |
| 3 | F1-C2-O5-C6 159°; C2-O5-C6-C7 26°; C6-C7-C8-C9 154° | 13.08 |

**COC(=O)c1cc(Br)ccn1**

| conformer | shape | relative energy (kJ/mol) |
| --- | --- | --- |
| 1 | C1-O2-C3-O4 0°; O2-C3-C5-C6 -179° | 0.00 |
| 2 | C1-O2-C3-O4 0°; O2-C3-C5-C6 1° | 5.23 |
| 3 | C1-O2-C3-O4 166°; O2-C3-C5-C6 147° | 31.72 |

**CN(CCC#N)C(=O)Cc1ccc(N)cc1**

| conformer | shape | relative energy (kJ/mol) |
| --- | --- | --- |
| 1 | C1-N2-C3-C4 107°; N2-C3-C4-C5 -60°; C1-N2-C7-O8 177°; N2-C7-C9-C10 71°; C7-C9-C10-C11 -134° | 0.00 |
| 2 | C1-N2-C3-C4 -72°; N2-C3-C4-C5 -177°; C1-N2-C7-O8 -3°; N2-C7-C9-C10 -74°; C7-C9-C10-C11 -51° | 0.27 |
| 3 | C1-N2-C3-C4 -101°; N2-C3-C4-C5 59°; C1-N2-C7-O8 177°; N2-C7-C9-C10 -79°; C7-C9-C10-C11 -48° | 0.29 |
| 4 | C1-N2-C3-C4 100°; N2-C3-C4-C5 -61°; C1-N2-C7-O8 -174°; N2-C7-C9-C10 -71°; C7-C9-C10-C11 -42° | 0.77 |
| 5 | C1-N2-C3-C4 93°; N2-C3-C4-C5 -63°; C1-N2-C7-O8 -172°; N2-C7-C9-C10 -79°; C7-C9-C10-C11 124° | 1.64 |